# Calculated reaction enthalpies from bond strengths (gas phase, 298.15 K, bond dissociation enthalpies in kJ/mol, ±1.8 kJ/mol)

N#CC[SiH2]CF + hydrogen, [H][H] -> hydrogen cyanide, C#N + C[SiH2]CF: ΔH -16 kJ/mol
  broken: C-C in N#CC[SiH2]CF 502, H-H in hydrogen, [H][H] 435
  formed: C-H in hydrogen cyanide, C#N 528, C-H in C[SiH2]CF 425